Geometry and vibrations of C=CCc1ccc(C(C)=O)[nH]1, C9H11NO, calculated (isolated molecules, Å, at the energy minimum)

22
C=CCc1ccc(C(C)=O)[nH]1
C 2.17 -1.27 -2.79
C 2.26 -0.35 -1.82
C 1.41 0.88 -1.76
C 0.52 0.88 -0.55
C 0.22 1.88 0.35
C -0.70 1.35 1.28
C -0.93 0.03 0.93
C -1.75 -1.02 1.51
C -2.52 -0.70 2.76
O -1.78 -2.13 1.00
N -0.18 -0.23 -0.18
H 2.80 -2.15 -2.79
H 1.47 -1.16 -3.60
H 2.97 -0.49 -1.02
H 0.80 0.94 -2.66
H 2.03 1.77 -1.72
H 0.61 2.88 0.32
H -1.14 1.87 2.12
H -3.16 -1.54 3.01
H -1.83 -0.50 3.58
H -3.13 0.20 2.62
H -0.14 -1.14 -0.62

Frequencies (harmonic, cm-1): 40, 56, 69, 96, 130, 149, 198, 289, 360, 373, 422, 517, 554, 580, 617, 638, 654, 691, 772, 797, 870, 914, 943, 945, 953, 1002, 1010, 1022, 1047, 1060, 1120, 1126, 1230, 1243, 1274, 1311, 1326, 1351, 1396, 1454, 1463, 1465, 1477, 1485, 1486, 1531, 1610, 1692, 1712, 3034, 3050, 3087, 3122, 3143, 3158, 3165, 3239, 3244, 3259, 3635
Zero-point energy: 476 kJ/mol
Entropy at 298.15 K (vibrations below 60 cm^-1 counted as 60): 441.1 J/(mol K)
Rotational constants (GHz): 2.142, 0.652, 0.514